## Calculated conformers of CP(C)c1cccc(NS(=O)(=O)[C@@H]2CC[C@H]3CCCC[C@H]3SC2)c1 (gas phase, atoms numbered as in the SMILES, hydrogens last, from a machine-learned potential, ±0.4 kJ/mol)

conformer: shape | ΔE (kJ/mol)
1: C1-P2-C4-C5 130°; C7-C8-N9-S10 -61°; C8-N9-S10-O11 64°; N9-S10-C13-C14 -63°; C15 on C16 equatorial; S22 on C21 axial | 0.00
2: C1-P2-C4-C5 68°; C7-C8-N9-S10 125°; C8-N9-S10-O11 -171°; N9-S10-C13-C14 74°; C15 on C16 equatorial; S22 on C21 axial | 1.42
3: C1-P2-C4-C5 -49°; C7-C8-N9-S10 -50°; C8-N9-S10-O11 175°; N9-S10-C13-C14 -170°; C15 on C16 equatorial; S22 on C21 axial | 6.18
4: C1-P2-C4-C5 71°; C7-C8-N9-S10 50°; C8-N9-S10-O11 -43°; N9-S10-C13-C14 -65°; C15 on C16 equatorial; S22 on C21 axial | 7.71
5: C1-P2-C4-C5 123°; C7-C8-N9-S10 9°; C8-N9-S10-O11 152°; N9-S10-C13-C14 -176°; C15 on C16 equatorial; S22 on C21 axial | 10.46